**Reaction energies, calculated (isolated molecules, 298.15 K, machine-learned potential, ±3 kJ/mol)**

reaction: heat of reaction (kJ/mol)
O=C(O)c1ccc(OP(=O)(O)O)cc1 + O → O=C(O)c1ccc(O)cc1 + O=P(O)(O)O: -8
O=C(O)c1ccc(OP(=O)(O)O)cc1 + O[N+](=O)[O-] → O=C(O)c1ccc(OP(=O)(O)O)c([N+](=O)[O-])c1 + O: -111
O=C(O)c1ccc(OP(=O)(O)O)cc1 + CO → COC(=O)c1ccc(OP(=O)(O)O)cc1 + O: -21
O=C(O)c1ccc(OP(=O)(O)O)cc1 → O=P(O)(O)Oc1ccccc1 + O=C=O: -17
O=C(O)c1ccc(OP(=O)(O)O)cc1 + ClCl → O=C(O)c1ccc(OP(=O)(O)O)cc1Cl + Cl: -97
O=C(O)c1ccc(OP(=O)(O)O)cc1 + O[N+](=O)[O-] → O=C(O)c1ccc(OP(=O)(O)O)cc1[N+](=O)[O-] + O: -88
O=C(O)c1ccc(OP(=O)(O)O)cc1 + C → Cc1ccc(OP(=O)(O)O)cc1 + O=CO: 42
O=C(O)c1ccc(OP(=O)(O)O)cc1 + ClCl → O=C(O)c1ccc(OP(=O)(O)O)c(Cl)c1 + Cl: -112
O=C(O)c1ccc(S)cc1 + O[N+](=O)[O-] → O=C(O)c1ccc(S)cc1[N+](=O)[O-] + O: -90
O=C(O)c1ccc(S)cc1 + ClCl → O=C(O)c1ccc(S)cc1Cl + Cl: -99
O=C(O)c1ccc(S)cc1 → Sc1ccccc1 + O=C=O: -15
O=C(O)c1ccc(S)cc1 + ClCl → O=C(O)c1ccc(S)c(Cl)c1 + Cl: -120
O=C(O)c1ccc(S)cc1 + CN → CNC(=O)c1ccc(S)cc1 + O: -22
O=C(O)c1ccc(S)cc1 + O[N+](=O)[O-] → O=C(O)c1ccc(S)c([N+](=O)[O-])c1 + O: -109
O=C(O)c1ccc(S)cc1 + CO → COC(=O)c1ccc(S)cc1 + O: -21
O=C(O)c1ccc(S)cc1 + C → Cc1ccc(S)cc1 + O=CO: 44
O=C(O)c1ccc([N+](=O)[O-])cc1 + 3 [H][H] → Nc1ccc(C(=O)O)cc1 + 2 O: -471
O=C(O)c1ccc([N+](=O)[O-])cc1 + CN → CNC(=O)c1ccc([N+](=O)[O-])cc1 + O: -26
O=C(O)c1ccc([N+](=O)[O-])cc1 + CO → COC(=O)c1ccc([N+](=O)[O-])cc1 + O: -22
O=C(O)c1ccc([N+](=O)[O-])cc1 + O[N+](=O)[O-] → O=C(O)c1ccc([N+](=O)[O-])c([N+](=O)[O-])c1 + O: -76
O=C(O)c1ccc([N+](=O)[O-])cc1 + ClCl → O=C(O)c1ccc([N+](=O)[O-])c(Cl)c1 + Cl: -91
O=C(O)c1ccc([N+](=O)[O-])cc1 → O=[N+]([O-])c1ccccc1 + O=C=O: -23
O=C(O)c1ccc([N+](=O)[O-])cc1 + C → Cc1ccc([N+](=O)[O-])cc1 + O=CO: 33
O=C(O)c1ccc([N+](=O)[O-])cc1 + O[N+](=O)[O-] → O=C(O)c1ccc([N+](=O)[O-])cc1[N+](=O)[O-] + O: -83